Reaction energies (calculated, gas phase, 298.15 K, ±0.6 kcal/mol)

| reaction | type | reaction enthalpy (kcal/mol) |
| --- | --- | --- |
| CC(CCCCl)C1CC1 = C=CCC(C)C1CC1 + Cl | reverse of the addition of hydrogen chloride to the C=C bond | 14.5 |
| C=CCC + CCC1CC1 = C=CCC(C)C1CC1 + C | reverse of the exchange of groups with methane | -4.9 |
| CCCC(C)C1CC1 = C=CCC(C)C1CC1 + [H][H] | reverse of the hydrogenation of the C=C bond | 29.5 |
| CC(CCCO)C1CC1 = C=CCC(C)C1CC1 + O | reverse of the addition of water to the C=C bond | 7.5 |
| C=CCC(C=C)CCl + Cl = C=CCC(C)C=C + ClCl | reverse of the chlorination of a saturated carbon | 28.8 |
| C=CCC(C)C(C)Br = C=CCC(C)C=C + Br | reverse of the addition of hydrogen bromide to the C=C bond | 20.0 |
| C=CC(C)CCC = C=CCC(C)C=C + [H][H] | reverse of the hydrogenation of the C=C bond | 30.1 |
| C=CCC(C)CC = C=CCC(C)C=C + [H][H] | reverse of the hydrogenation of the C=C bond | 29.8 |
| C=CC + CC(C)N=[N+]=[N-] = C=CCC(C)N=[N+]=[N-] + C | reverse of the exchange of groups with methane | -2.1 |
| CC(CC1CC=CCC1)N=[N+]=[N-] = C=CCC(C)N=[N+]=[N-] + C=CC=C | reverse of the Diels-Alder reaction with 1,3-butadiene | 39.9 |
| C=CCC(CCl)N=[N+]=[N-] + Cl = C=CCC(C)N=[N+]=[N-] + ClCl | reverse of the chlorination of a saturated carbon | 27.2 |
| C=CCC(C)(Cl)N=[N+]=[N-] + Cl = C=CCC(C)N=[N+]=[N-] + ClCl | reverse of the chlorination of a saturated carbon | 32.5 |
| CC(CCCO)N[N+](=O)[O-] = C=CCC(C)N[N+](=O)[O-] + O | reverse of the addition of water to the C=C bond | 8.2 |
| CC(Br)CC(C)N[N+](=O)[O-] = C=CCC(C)N[N+](=O)[O-] + Br | reverse of the addition of hydrogen bromide to the C=C bond | 18.5 |
| CC(CC1CC=CCC1)N[N+](=O)[O-] = C=CCC(C)N[N+](=O)[O-] + C=CC=C | reverse of the Diels-Alder reaction with 1,3-butadiene | 38.7 |
| C=CCC(C)(Cl)N[N+](=O)[O-] + Cl = C=CCC(C)N[N+](=O)[O-] + ClCl | reverse of the chlorination of a saturated carbon | 29.9 |